## Bonds broken and formed, computed (isolated molecules, 298.15 K, bond dissociation enthalpies in kJ/mol, ±2 kJ/mol)

NC(CCO)CC(F)(F)F + hydrogen peroxide, OO → NC(CO)CCO + OC(F)(F)F
Broken: C-C in NC(CCO)CC(F)(F)F 417, O-O in hydrogen peroxide, OO 210
Formed: C-O in NC(CO)CCO 399, C-O in OC(F)(F)F 480
ΔH = 627 - 879 = -252 kJ/mol

O=CCCC(=O)c1ccc(F)cc1 + hydrogen peroxide, OO → O=C(CCO)c1ccc(F)cc1 + formic acid, O=CO
Broken: C-C in O=CCCC(=O)c1ccc(F)cc1 355, O-O in hydrogen peroxide, OO 210
Formed: C-O in O=C(CCO)c1ccc(F)cc1 403, C-O in formic acid, O=CO 457
ΔH = 565 - 860 = -295 kJ/mol

C#Cc1cc2ccc(C=O)cc2o1 + hydrogen, [H][H] → formaldehyde, C=O + C#Cc1cc2ccccc2o1
Broken: C-C in C#Cc1cc2ccc(C=O)cc2o1 418, H-H in hydrogen, [H][H] 435
Formed: C-H in formaldehyde, C=O 368, C-H in C#Cc1cc2ccccc2o1 473
ΔH = 853 - 841 = 12 kJ/mol